Geometry and vibrations of CC(=O)Nc1cc(C(=O)C[C@@H]2C[C@H]3N[C@@H]3CN2)sn1, C12H16N4O2S (calculated, gas phase, Å, at the energy minimum)

35
CC(=O)Nc1cc(C(=O)C[C@@H]2C[C@H]3N[C@@H]3CN2)sn1 C12H16N4O2S
S 2.542 0.815 -2.721
C 0.136 0.132 -2.368
C -1.667 -0.750 -4.672
H -0.302 -0.345 0.417
O -2.270 -0.759 -3.619
H 1.462 -1.257 1.845
C -0.853 0.714 4.344
C 0.554 0.327 4.694
N -0.352 -0.370 -4.779
C 0.481 0.037 -3.742
H -0.834 -0.106 -1.970
H -0.580 1.380 0.360
H 0.970 1.648 2.328
O 2.438 1.211 0.230
C 1.372 0.829 -0.210
H -1.111 1.717 4.693
H -3.352 -0.964 -5.939
H -1.838 -0.707 -6.837
N 1.716 0.366 -4.066
C -2.291 -1.188 -5.973
C 1.228 0.570 -1.660
C 0.459 0.698 2.138
H -1.449 1.353 2.465
H -2.171 -2.266 -6.072
N -0.855 0.629 2.845
H 0.083 -0.376 -5.686
H -1.591 0.009 4.731
H 2.445 -0.046 2.679
N 1.285 -0.809 5.291
C 1.440 -0.451 2.583
C 0.153 0.620 0.654
C 0.845 -0.877 3.890
H 1.257 1.137 4.545
H 0.686 -1.428 5.827
H -0.035 -1.494 3.754

Vibrational wavenumbers, cm⁻¹: 18, 28, 39, 42, 58, 74, 88, 102, 148, 165, 186, 213, 228, 304, 313, 324, 342, 362, 418, 427, 457, 465, 481, 501, 543, 559, 565, 606, 628, 689, 691, 718, 752, 779, 815, 832, 851, 858, 879, 919, 923, 944, 963, 983, 1002, 1011, 1023, 1050, 1052, 1060, 1072, 1094, 1140, 1148, 1170, 1186, 1194, 1226, 1238, 1246, 1257, 1260, 1310, 1315, 1328, 1334, 1376, 1390, 1405, 1417, 1423, 1456, 1459, 1471, 1478, 1490, 1494, 1498, 1516, 1526, 1600, 1733, 1766, 3001, 3018, 3021, 3041, 3057, 3067, 3077, 3119, 3133, 3134, 3147, 3169, 3270, 3504, 3534, 3632
Zero-point energy: 738 kJ/mol
Entropy at 298.15 K (vibrations below 60 cm^-1 counted as 60): 585.2 J/(mol K)
Rotational constants (GHz): 0.676, 0.139, 0.121